**Enthalpies of homolysis, computed (gas phase, 298.15 K, ±0.019 eV)**

CC#CNC(=O)O:

bond  radicals formed        enthalpy of homolysis (eV)
C-C   [CH3] + [C]#CNC(=O)O   5.029
C-N   [C]#CC + [NH]C(=O)O    5.395
C-N   CC#C[NH] + O=[C]O      3.513
C-O   CC#CN[C]=O + [OH]      4.767
C-H   [CH2]C#CNC(=O)O + [H]  3.910
N-H   CC#C[N]C(=O)O + [H]    4.021
O-H   CC#CNC([O])=O + [H]    4.778

C=C(C=O)C1CO1:

bond  radicals formed         enthalpy of homolysis (eV)
C-C   C=[C]C1CO1 + [CH]=O     4.156
C-C   C=[C]C=O + [CH]1CO1     4.766
C-H   [CH]=C(C=O)C1CO1 + [H]  4.913
C-H   C=C([C]=O)C1CO1 + [H]   3.955
C-H   C=C(C=O)[C]1CO1 + [H]   4.079
C-H   C=C(C=O)C1[CH]O1 + [H]  4.535

COc1ccncc1O:

bond  radicals formed        enthalpy of homolysis (eV)
C-O   [CH3] + [O]c1ccncc1O   2.709
C-O   C[O] + Oc1[c]ccnc1     4.513
C-O   COc1[c]cncc1 + [OH]    4.826
C-H   [CH2]Oc1ccncc1O + [H]  4.285
C-H   COc1[c]cncc1O + [H]    4.895
C-H   COc1c[c]ncc1O + [H]    4.671
C-H   COc1ccn[c]c1O + [H]    4.708
O-H   COc1ccncc1[O] + [H]    3.800